Conformers (calculated, gas phase, atoms numbered as in the SMILES, hydrogens last, from a machine-learned potential, ±0.004 eV)

C#CC/C=C\C=C/c1ccc(C(F)(F)F)cc1

conformer: shape, energy above the lowest (eV)
- 1: C2-C3-C4-C5 -117°; C4-C5-C6-C7 -170°; C6-C7-C8-C9 -143°; C10-C11-C12-F13 -135°, 0.000
- 2: C2-C3-C4-C5 -126°; C4-C5-C6-C7 172°; C6-C7-C8-C9 141°; C10-C11-C12-F13 133°, 0.003
- 3: C2-C3-C4-C5 129°; C4-C5-C6-C7 -173°; C6-C7-C8-C9 -142°; C10-C11-C12-F13 6°, 0.004
- 4: C2-C3-C4-C5 119°; C4-C5-C6-C7 -58°; C6-C7-C8-C9 -43°; C10-C11-C12-F13 -151°, 0.047
- 5: C2-C3-C4-C5 -137°; C4-C5-C6-C7 -51°; C6-C7-C8-C9 -38°; C10-C11-C12-F13 -158°, 0.067

COc1ccc(CC(=N)CC#N)cc1

- 1: C1-O2-C3-C4 180°; C5-C6-C7-C8 69°; C6-C7-C8-N9 -123°; C7-C8-C10-C11 49°, 0.000
- 2: C1-O2-C3-C4 -1°; C5-C6-C7-C8 69°; C6-C7-C8-N9 -123°; C7-C8-C10-C11 50°, 0.012

CS(=O)(=O)CSCC(F)(F)F

- 1: C1-S2-C5-S6 60°; S2-C5-S6-C7 75°; C5-S6-C7-C8 84°; S6-C7-C8-F9 -61°, 0.000
- 2: C1-S2-C5-S6 178°; S2-C5-S6-C7 -79°; C5-S6-C7-C8 -82°; S6-C7-C8-F9 -179°, 0.073
- 3: C1-S2-C5-S6 53°; S2-C5-S6-C7 67°; C5-S6-C7-C8 -129°; S6-C7-C8-F9 63°, 0.082
- 4: C1-S2-C5-S6 -61°; S2-C5-S6-C7 -72°; C5-S6-C7-C8 -156°; S6-C7-C8-F9 -174°, 0.092
- 5: C1-S2-C5-S6 57°; S2-C5-S6-C7 151°; C5-S6-C7-C8 76°; S6-C7-C8-F9 -180°, 0.206

18
CS(=O)(=O)CSCC(F)(F)F conformer 1, 0.000 eV
C 0.4583 -1.5996 -2.2824
S -0.8529 -0.7963 -1.4180
O -0.7731 0.6108 -1.6925
O -2.0702 -1.5075 -1.6700
C -0.4618 -1.0449 0.3075
S 1.1131 -0.3654 0.8395
C 0.7374 1.3942 0.9226
C 0.0873 1.8117 2.2178
F -1.0869 1.1964 2.4127
F -0.1500 3.1273 2.2082
F 0.8537 1.5507 3.2775
H 0.2444 -1.4420 -3.3368
H 1.4029 -1.1400 -2.0093
H 0.4424 -2.6603 -2.0480
H -0.4356 -2.1186 0.4864
H -1.3017 -0.6186 0.8540
H 0.1056 1.6827 0.0860
H 1.6871 1.9191 0.8449

18
CS(=O)(=O)CSCC(F)(F)F conformer 2, 0.073 eV
C 2.7451 0.2858 1.0095
S 1.6832 0.4485 -0.3925
O 2.4574 0.2166 -1.5722
O 0.9367 1.6660 -0.2459
C 0.5465 -0.9175 -0.1756
S -0.7030 -0.9489 -1.4642
C -1.8398 0.3266 -0.8910
C -2.8180 -0.1490 0.1527
F -3.6405 0.8466 0.5007
F -3.5726 -1.1599 -0.2771
F -2.2014 -0.5603 1.2719
H 2.1614 0.3873 1.9200
H 3.4633 1.0986 0.9291
H 3.2559 -0.6719 0.9625
H 1.1221 -1.8366 -0.2713
H 0.1045 -0.8528 0.8160
H -2.4121 0.6382 -1.7623
H -1.2887 1.1825 -0.5105

18
CS(=O)(=O)CSCC(F)(F)F conformer 3, 0.082 eV
C 0.2208 -0.3163 2.2607
S 1.4275 -0.5273 0.9940
O 1.6668 0.7472 0.3788
O 2.5247 -1.2821 1.5219
C 0.6389 -1.5745 -0.2239
S -0.9691 -1.0563 -0.8287
C -0.5564 0.4579 -1.7328
C -1.4386 1.6002 -1.2949
F -1.2743 1.9149 -0.0099
F -1.1695 2.6919 -2.0163
F -2.7351 1.3130 -1.4722
H -0.6480 0.1902 1.8525
H 0.7087 0.2985 3.0137
H -0.0341 -1.2880 2.6743
H 0.4964 -2.5526 0.2327
H 1.3786 -1.6634 -1.0198
H -0.7114 0.3094 -2.7983
H 0.4741 0.7372 -1.5319

18
CS(=O)(=O)CSCC(F)(F)F conformer 4, 0.092 eV
C 2.7306 0.2109 -0.2210
S 1.5138 -0.8684 -0.9023
O 2.0416 -1.4614 -2.0948
O 1.0076 -1.6997 0.1520
C 0.1944 0.2254 -1.4146
S -0.5638 1.1768 -0.1009
C -1.4846 -0.1366 0.7404
C -2.6492 0.4548 1.4928
F -3.2577 -0.4928 2.2118
F -3.5621 0.9890 0.6799
F -2.2566 1.4133 2.3394
H 2.2991 0.7621 0.6090
H 3.5298 -0.4408 0.1243
H 3.0950 0.8740 -1.0005
H -0.5196 -0.4223 -1.9247
H 0.6098 0.9271 -2.1361
H -1.8783 -0.8370 0.0074
H -0.8500 -0.6745 1.4379

C[C@]12CSCC[C@H]1NC[C@@H]2C(F)(F)F

- 1: C9-C10-C11-F12 -63°; C1 on C2 axial; C10 on C2 equatorial; N8 on C7 axial, 0.000
- 2: C9-C10-C11-F12 -54°, 0.067
- 3: C9-C10-C11-F12 56°, 0.210